# Computed deprotonation enthalpies (gas phase, 298.15 K, machine-learned potential, ±0.5 kcal/mol)

## COC1C(=O)NC(=O)C1c1ccncc1

| ion formed | atom | deprotonation enthalpy (kcal/mol) |
| --- | --- | --- |
| COC1C(=O)NC(=O)[C-]1c1ccncc1 | C | 329.3 |
| COC1C(=O)[N-]C(=O)C1c1ccncc1 | N | 332.4 |
| CO[C-]1C(=O)NC(=O)C1c1ccncc1 | C | 351.2 |

## OCCC1COOC1

| ion formed | atom | deprotonation enthalpy (kcal/mol) |
| --- | --- | --- |
| [O-]CCC1COOC1 | O | 366.9 |